## Calculated conformers (isolated molecules, atoms numbered as in the SMILES, hydrogens last, machine-learned potential, ±0.4 kJ/mol)

### NC[C@H]1c2c[nH]nc2C[C@H]1[C@H](O)n1cccn1

| conformer | shape | energy above the lowest (kJ/mol) |
| --- | --- | --- |
| 1 | H18-N1-C2-C3 57°; N1-C2-C3-C4 -58°; C9-C10-C11-O12 53°; C10-C11-O12-H29 25°; C10-C11-N13-C14 105°; hydrogen bond O12-H···N1 1.80 Å | 0.00 |
| 2 | H18-N1-C2-C3 -176°; N1-C2-C3-C4 -58°; C9-C10-C11-O12 -59°; C10-C11-O12-H29 173°; C10-C11-N13-C14 44° | 10.09 |
| 3 | H18-N1-C2-C3 -68°; N1-C2-C3-C4 173°; C9-C10-C11-O12 -162°; C10-C11-O12-H29 -56°; C10-C11-N13-C14 146°; hydrogen bond O12-H···N1 1.80 Å | 13.50 |
| 4 | H18-N1-C2-C3 -75°; N1-C2-C3-C4 171°; C9-C10-C11-O12 -164°; C10-C11-O12-H29 -60°; C10-C11-N13-C14 144°; hydrogen bond O12-H···N1 1.82 Å | 13.59 |

### NC[C@H]1c2c[nH]nc2C[C@H]1[C@@H](O)n1cccn1

| conformer | shape | energy above the lowest (kJ/mol) |
| --- | --- | --- |
| 1 | H18-N1-C2-C3 56°; N1-C2-C3-C4 -61°; C9-C10-C11-O12 53°; C10-C11-O12-H29 34°; C10-C11-N13-C14 -150°; hydrogen bond O12-H···N1 1.78 Å | 0.00 |
| 2 | H18-N1-C2-C3 176°; N1-C2-C3-C4 -61°; C9-C10-C11-O12 64°; C10-C11-O12-H29 18°; C10-C11-N13-C14 143°; hydrogen bond O12-H···N1 1.77 Å | 8.69 |
| 3 | H18-N1-C2-C3 62°; N1-C2-C3-C4 -58°; C9-C10-C11-O12 -177°; C10-C11-O12-H29 71°; C10-C11-N13-C14 113° | 12.45 |
| 4 | H18-N1-C2-C3 64°; N1-C2-C3-C4 -57°; C9-C10-C11-O12 -178°; C10-C11-O12-H29 -179°; C10-C11-N13-C14 -37° | 18.18 |

### NC[C@H]1c2c[nH]nc2C[C@@H]1[C@H](O)n1cccn1

| conformer | shape | energy above the lowest (kJ/mol) |
| --- | --- | --- |
| 1 | H18-N1-C2-C3 161°; N1-C2-C3-C4 -180°; C9-C10-C11-O12 -175°; C10-C11-O12-H29 -18°; C10-C11-N13-C14 -138°; hydrogen bond O12-H···N1 1.90 Å | 0.00 |
| 2 | H18-N1-C2-C3 67°; N1-C2-C3-C4 -58°; C9-C10-C11-O12 -179°; C10-C11-O12-H29 -71°; C10-C11-N13-C14 -120° | 9.81 |
| 3 | H18-N1-C2-C3 173°; N1-C2-C3-C4 61°; C9-C10-C11-O12 -179°; C10-C11-O12-H29 -72°; C10-C11-N13-C14 -118° | 10.54 |
| 4 | H18-N1-C2-C3 71°; N1-C2-C3-C4 65°; C9-C10-C11-O12 -178°; C10-C11-O12-H29 179°; C10-C11-N13-C14 33° | 11.70 |
| 5 | H18-N1-C2-C3 69°; N1-C2-C3-C4 68°; C9-C10-C11-O12 -60°; C10-C11-O12-H29 -93°; C10-C11-N13-C14 -81°; hydrogen bond O12-H···N17 2.08 Å | 12.04 |

### CC(=O)C[C@H](O)/C=C/C(=O)CC#N

| conformer | shape | energy above the lowest (kJ/mol) |
| --- | --- | --- |
| 1 | C1-C2-C4-C5 -172°; C2-C4-C5-O6 -62°; C4-C5-O6-H20 63°; C4-C5-C7-C8 122°; C7-C8-C9-O10 2°; hydrogen bond O6-H···O3 2.06 Å | 0.00 |
| 2 | C1-C2-C4-C5 -171°; C2-C4-C5-O6 -61°; C4-C5-O6-H20 61°; C4-C5-C7-C8 -101°; C7-C8-C9-O10 177°; hydrogen bond O6-H···O3 2.04 Å | 0.92 |
| 3 | C1-C2-C4-C5 155°; C2-C4-C5-O6 60°; C4-C5-O6-H20 -51°; C4-C5-C7-C8 126°; C7-C8-C9-O10 2°; hydrogen bond O6-H···O3 1.97 Å | 4.65 |
| 4 | C1-C2-C4-C5 157°; C2-C4-C5-O6 60°; C4-C5-O6-H20 -51°; C4-C5-C7-C8 126°; C7-C8-C9-O10 1°; hydrogen bond O6-H···O3 1.96 Å | 5.08 |

### CC(=O)C[C@H](O)/C=C\C(=O)CC#N

| conformer | shape | energy above the lowest (kJ/mol) |
| --- | --- | --- |
| 1 | C1-C2-C4-C5 -167°; C2-C4-C5-O6 -64°; C4-C5-O6-H20 63°; C4-C5-C7-C8 -80°; C7-C8-C9-O10 12°; hydrogen bond O6-H···O3 2.06 Å | 0.00 |
| 2 | C1-C2-C4-C5 -165°; C2-C4-C5-O6 -64°; C4-C5-O6-H20 62°; C4-C5-C7-C8 -80°; C7-C8-C9-O10 11°; hydrogen bond O6-H···O3 2.04 Å | 2.86 |
| 3 | C1-C2-C4-C5 169°; C2-C4-C5-O6 62°; C4-C5-O6-H20 -57°; C4-C5-C7-C8 -79°; C7-C8-C9-O10 9°; hydrogen bond O6-H···O3 2.06 Å | 3.28 |

### CN(C)CNCCl

| conformer | shape | energy above the lowest (kJ/mol) |
| --- | --- | --- |
| 1 | C1-N2-C4-N5 -71°; N2-C4-N5-C6 -69°; C4-N5-C6-Cl7 -64° | 0.00 |
| 2 | C1-N2-C4-N5 -165°; N2-C4-N5-C6 -172°; C4-N5-C6-Cl7 -62° | 2.03 |
| 3 | C1-N2-C4-N5 62°; N2-C4-N5-C6 -160°; C4-N5-C6-Cl7 -63° | 6.77 |
| 4 | C1-N2-C4-N5 -159°; N2-C4-N5-C6 -132°; C4-N5-C6-Cl7 67° | 12.45 |
| 5 | C1-N2-C4-N5 -67°; N2-C4-N5-C6 -74°; C4-N5-C6-Cl7 171° | 24.02 |